Bond dissociation enthalpies (calculated, gas phase, 298.15 K, some bonds left out, ±2 kJ/mol)

C#CCC=Cc1cccc(N)c1

bond,radicals formed,bond dissociation enthalpy (kJ/mol)
C-C,[C]#C + [CH2]C=Cc1cccc(N)c1,441.8
C-C,C#C[CH2] + [CH]=Cc1cccc(N)c1,374.6
C-C,[CH]=CCC#C + Nc1c[c]ccc1,490.3
C-N,C#CCC=Cc1c[c]ccc1 + [NH2],435.0
C-H,[C]#CCC=Cc1cccc(N)c1 + [H],557.9
C-H,C#C[CH]C=Cc1cccc(N)c1 + [H],314.3
C-H,C#CC[C]=Cc1cccc(N)c1 + [H],457.1
C-H,C#CCC=[C]c1cccc(N)c1 + [H],437.8
C-H,C#CCC=Cc1[c]ccc(N)c1 + [H],472.3
C-H,C#CCC=Cc1c[c]cc(N)c1 + [H],470.0
C-H,C#CCC=Cc1cc[c]c(N)c1 + [H],474.8
N-H,C#CCC=Cc1cccc([NH])c1 + [H],380.1
C-H,C#CCC=Cc1[c]c(N)ccc1 + [H],471.0

C=Cc1cnccc1[N+](=O)[O-]

bond,radicals formed,bond dissociation enthalpy (kJ/mol)
C-C,[CH]=C + O=[N+]([O-])c1[c]cncc1,486.4
C-H,[CH]=Cc1cnccc1[N+](=O)[O-] + [H],466.0
C-H,C=[C]c1cnccc1[N+](=O)[O-] + [H],423.4
C-H,C=Cc1[c]nccc1[N+](=O)[O-] + [H],447.1
C-H,C=Cc1cn[c]cc1[N+](=O)[O-] + [H],455.3
C-H,C=Cc1cnc[c]c1[N+](=O)[O-] + [H],484.7
C-N,C=Cc1[c]ccnc1 + O=[N+][O-],279.9

NNc1nsc(F)n1

bond,radicals formed,bond dissociation enthalpy (kJ/mol)
N-N,[NH2] + [NH]c1nsc(F)n1,258.1
C-N,[NH]N + Fc1n[c]ns1,387.4
C-F,NNc1n[c]sn1 + [F],518.7
N-H,[NH]Nc1nsc(F)n1 + [H],346.9
N-H,N[N]c1nsc(F)n1 + [H],327.3

N#CCN1C=CC=CC1

bond,radicals formed,bond dissociation enthalpy (kJ/mol)
C-C,[C]#N + [CH2]N1C=CC=CC1,450.3
C-N,[CH2]C#N + C1=CC[N]C=C1,218.3
C-H,N#C[CH]N1C=CC=CC1 + [H],334.1
C-H,N#CCN1[C]=CC=CC1 + [H],458.2
C-H,N#CCN1C=[C]C=CC1 + [H],484.1
C-H,N#CCN1C=C[C]=CC1 + [H],467.6
C-H,N#CCN1C=CC=[C]C1 + [H],470.9
C-H,N#CCN1[CH]C=CC=C1 + [H],293.0

O=C1NCC1O

bond,radicals formed,bond dissociation enthalpy (kJ/mol)
C-O,O=C1[CH]CN1 + [OH],394.8
N-H,O=C1[N]CC1O + [H],453.8
C-H,O=C1N[CH]C1O + [H],411.2
C-H,O=C1NC[C]1O + [H],383.7

C1=C(C2CC2)C1

bond,radicals formed,bond dissociation enthalpy (kJ/mol)
C-C,[C]1=CC1 + [CH]1CC1,462.9
C-H,[C]1=C(C2CC2)C1 + [H],451.9
C-H,C1=C([C]2CC2)C1 + [H],396.6
C-H,[CH]1CC1C1=CC1 + [H],454.6
C-H,[CH]1C=C1C1CC1 + [H],406.0

COCCC(=S)OC

bond,radicals formed,bond dissociation enthalpy (kJ/mol)
C-O,[CH3] + COC(=S)CC[O],352.1
C-O,C[O] + [CH2]CC(=S)OC,361.7
C-C,[CH2]OC + [CH2]C(=S)OC,318.6
C-C,[CH2]COC + CO[C]=S,378.3
C-O,COCC[C]=S + C[O],401.9
C-O,COCCC([O])=S + [CH3],263.0
C-H,[CH2]OCCC(=S)OC + [H],404.0
C-H,CO[CH]CC(=S)OC + [H],398.8
C-H,COC[CH]C(=S)OC + [H],371.5
C-H,[CH2]OC(=S)CCOC + [H],416.0

COc1ccc(N(C)C)s1

bond,radicals formed,bond dissociation enthalpy (kJ/mol)
C-O,[CH3] + CN(C)c1ccc([O])s1,171.1
C-O,C[O] + CN(C)c1cc[c]s1,424.0
C-N,COc1cc[c]s1 + C[N]C,408.3
C-N,C[N]c1ccc(OC)s1 + [CH3],243.8
C-H,[CH2]Oc1ccc(N(C)C)s1 + [H],410.3
C-H,COc1[c]cc(N(C)C)s1 + [H],484.4
C-H,COc1c[c]c(N(C)C)s1 + [H],481.8
C-H,[CH2]N(C)c1ccc(OC)s1 + [H],384.3